## Electron affinities of radicals (calculated, isolated molecules, 298.15 K, ±0.02 eV)

| radical | anion | electron affinity (eV) |
| --- | --- | --- |
| [CH2]C(=O)SCc1ccc(F)cc1 | [CH2-]C(=O)SCc1ccc(F)cc1 | 2.406 |
| [CH2]C(=O)CC=CC(=O)CC(C)=O | [CH2-]C(=O)CC=CC(=O)CC(C)=O | 2.422 |
| [CH2]C(=O)CC(=O)C=CCC(C)=O | [CH2-]C(=O)CC(=O)C=CCC(C)=O | 2.550 |
| CC(=O)[CH]C=CC(=O)CC(C)=O | CC(=O)[CH-]C=CC(=O)CC(C)=O | 2.864 |
| CC(=O)[CH]C(=O)C=CCC(C)=O | CC(=O)[CH-]C(=O)C=CCC(C)=O | 3.174 |
| C[Si](C)(C)OC(=O)[CH]C(=O)O | C[Si](C)(C)OC(=O)[CH-]C(=O)O | 3.229 |
| [O]C(=O)C1CCCCS1 | O=C([O-])C1CCCCS1 | 3.570 |
| C[Si](C)(C)OC(=O)CC([O])=O | C[Si](C)(C)OC(=O)CC(=O)[O-] | 3.881 |